## Computed torsional profiles of C=C(C)c1c[nH]c2ccccc12 (gas phase, the rest relaxed at each angle, atoms numbered as in the SMILES, hydrogens last, from a machine-learned potential, ±0.004 eV)

| C1-C2-C4-C5 angle (degrees) | energy (eV) |
| --- | --- |
| 0 | 0.089 |
| 15 | 0.076 |
| 30 | 0.060 |
| 45 | 0.057 |
| 60 | 0.067 |
| 75 | 0.092 |
| 90 | 0.118 |
| 105 | 0.121 |
| 120 | 0.083 |
| 135 | 0.034 |
| 150 | 0.004 |
| 165 | 0.000 |
| 180 | 0.006 |
| 195 | 0.000 |
| 210 | 0.004 |
| 225 | 0.034 |
| 240 | 0.083 |
| 255 | 0.121 |
| 270 | 0.118 |
| 285 | 0.092 |
| 300 | 0.067 |
| 315 | 0.057 |
| 330 | 0.060 |
| 345 | 0.076 |